**Calculated bond strengths (isolated molecules, 298.15 K, some bonds left out, from a machine-learned potential, ±2 kJ/mol)**

**CC(=O)NCC(N)CN**

bond: radicals formed, bond dissociation enthalpy (kJ/mol)
C-C: CC(=O)NC[CH]N + [CH2]N, 322.5
C-C: [CH2]NC(C)=O + N[CH]CN, 328.5
C-N: [CH2]C(N)CNC(C)=O + [NH2], 368.4
C-C: [CH3] + NCC(N)CN[C]=O, 371.0
C-N: CC(=O)NC[CH]CN + [NH2], 374.6
C-H: CC(=O)NC[C](N)CN + [H], 382.2
C-H: CC(=O)NCC(N)[CH]N + [H], 384.8
C-H: CC(=O)N[CH]C(N)CN + [H], 390.4
C-N: C[C]=O + [NH]CC(N)CN, 411.1
C-H: [CH2]C(=O)NCC(N)CN + [H], 412.0
C-N: CC([NH])=O + [CH2]C(N)CN, 412.9
N-H: CC(=O)NCC([NH])CN + [H], 423.3
N-H: CC(=O)NCC(N)C[NH] + [H], 426.3

**CN(C)C(C)(C)CS**

C-N: C[N]C + C[C](C)CS, 307.7
C-C: C[C](C)N(C)C + [CH2]S, 314.2
C-S: [CH2]C(C)(C)N(C)C + [SH], 316.4
C-N: [CH3] + C[N]C(C)(C)CS, 317.9
C-C: C[C](CS)N(C)C + [CH3], 328.5
S-H: CN(C)C(C)(C)C[S] + [H], 365.7
C-H: [CH2]N(C)C(C)(C)CS + [H], 382.3
C-H: CN(C)C(C)(C)[CH]S + [H], 383.6
C-H: [CH2]C(C)(CS)N(C)C + [H], 427.1